Bonds broken and formed (computed, gas phase, 298.15 K, bond dissociation enthalpies in kJ/mol, machine-learned potential, ±2 kJ/mol)

CS(=O)CCOc1ccccc1 + C (methane) → CS(C)=O (dimethyl sulfoxide) + CCOc1ccccc1
Broken: S-C in CS(=O)CCOc1ccccc1 229, C-H in C (methane) 438
Formed: S-C in CS(C)=O (dimethyl sulfoxide) 227, C-H in CCOc1ccccc1 430
ΔH = 667 - 657 = 10 kJ/mol

FC1C=CCCC1[SiH3] + C (methane) → C[SiH3] + FC1C=CCCC1
Broken: Si-C in FC1C=CCCC1[SiH3] 351, C-H in C (methane) 438
Formed: Si-C in C[SiH3] 372, C-H in FC1C=CCCC1 418
ΔH = 789 - 790 = -1 kJ/mol